# Isomers, computed (gas phase, 298.15 K, from a machine-learned potential, ±0.4 kcal/mol)

## C3H7FNOP

isomer: enthalpy above the lowest of these (kcal/mol)
CC(=O)NC[P@H]F: 0.0
NC(=O)[P@H]CCF: 18.3
NC(=O)C[P@H]CF: 18.4

## C7H9F3O2

OCC[C@H]1C=C(OC(F)(F)F)C1: 0.0
OC/C(=C\OC(F)(F)F)C1CC1: 1.6
CO/C=C(/OC(F)(F)F)C1CC1: 10.5